Molecules relaxed and distorted: calculated positions (Å); atoms in the order of the SMILES, hydrogens last

C=C(C)[C@H]1CC=CC(=O)C1

646.1 kJ/mol higher:
atom x y z
C1 -0.708 -1.541 -1.670
C2 0.326 -1.187 -1.026
C3 1.740 -1.760 -1.107
C4 -0.011 -0.332 0.192
C5 0.636 0.982 -0.196
C6 0.363 2.139 0.920
C7 -0.770 2.139 1.709
C8 -1.568 0.833 1.639
O9 -2.523 0.843 2.368
C10 -1.536 -0.009 0.283
H11 -0.426 -2.689 -2.479
H12 -1.715 -1.293 -1.604
H13 1.924 -2.466 -1.960
H14 2.330 -1.181 -1.439
H15 2.078 -1.987 -0.004
H16 0.632 -0.702 0.991
H17 1.727 0.995 -0.117
H18 0.426 1.388 -1.188
H19 1.204 2.993 1.165
H20 -0.731 2.789 2.427
H21 -1.728 0.631 -0.311
H22 -2.039 -0.916 0.626

Relaxed:
atom x y z
C1 -0.663 -1.684 -1.730
C2 0.297 -1.252 -0.908
C3 1.706 -1.760 -1.020
C4 0.055 -0.241 0.186
C5 0.767 1.084 -0.110
C6 0.474 2.124 0.929
C7 -0.583 2.065 1.750
C8 -1.583 0.987 1.639
O9 -2.507 0.891 2.423
C10 -1.416 0.039 0.473
H11 -0.440 -2.405 -2.504
H12 -1.685 -1.342 -1.655
H13 1.793 -2.502 -1.810
H14 2.407 -0.952 -1.236
H15 2.022 -2.215 -0.079
H16 0.502 -0.642 1.104
H17 1.846 0.938 -0.172
H18 0.451 1.451 -1.092
H19 1.165 2.954 1.013
H20 -0.759 2.811 2.513
H21 -1.875 0.520 -0.398
H22 -1.976 -0.869 0.687

CC(=O)NC[C@H](Cl)c1ccc(C)cc1

68.3 kJ/mol higher:
atom x y z
C1 -4.806 0.956 -1.462
C2 -3.319 0.710 -1.444
O3 -2.785 -0.106 -2.175
N4 -2.604 1.462 -0.561
C5 -1.204 1.191 -0.350
C6 -0.953 -0.056 0.492
Cl7 -1.848 0.230 2.440
C8 0.509 -0.369 0.597
C9 1.370 0.385 1.393
C10 2.731 0.116 1.404
C11 3.270 -0.909 0.624
C12 4.740 -1.214 0.667
C13 2.405 -1.655 -0.171
C14 1.039 -1.392 -0.185
H15 -5.099 1.828 -0.880
H16 -5.125 1.080 -2.492
H17 -5.304 0.076 -1.059
H18 -3.104 1.971 0.145
H19 -0.738 2.053 0.124
H20 -0.739 1.028 -1.321
H21 -1.487 -0.893 0.049
H22 0.970 1.171 2.019
H23 3.386 0.707 2.030
H24 5.056 -1.747 -0.228
H25 4.981 -1.839 1.527
H26 5.329 -0.302 0.747
H27 2.800 -2.454 -0.786
H28 0.382 -1.979 -0.813

Relaxed:
atom x y z
C1 -4.806 0.956 -1.462
C2 -3.319 0.710 -1.444
O3 -2.785 -0.106 -2.175
N4 -2.604 1.462 -0.561
C5 -1.204 1.191 -0.350
C6 -0.953 -0.056 0.492
Cl7 -1.699 0.183 2.115
C8 0.509 -0.369 0.597
C9 1.370 0.385 1.393
C10 2.731 0.116 1.404
C11 3.270 -0.909 0.624
C12 4.740 -1.214 0.667
C13 2.405 -1.655 -0.171
C14 1.039 -1.392 -0.185
H15 -5.099 1.828 -0.880
H16 -5.125 1.080 -2.492
H17 -5.304 0.076 -1.059
H18 -3.104 1.971 0.145
H19 -0.738 2.053 0.124
H20 -0.739 1.028 -1.321
H21 -1.487 -0.893 0.049
H22 0.970 1.171 2.019
H23 3.386 0.707 2.030
H24 5.056 -1.747 -0.228
H25 4.981 -1.839 1.527
H26 5.329 -0.302 0.747
H27 2.800 -2.454 -0.786
H28 0.382 -1.979 -0.813

OB(O)c1ccc(-c2ccco2)[nH]1

34.1 kJ/mol higher:
atom x y z
O1 -3.292 -2.830 -0.009
B2 -2.159 -2.305 -0.562
O3 -1.573 -2.762 -1.717
C4 -1.475 -1.124 0.141
C5 -1.800 -0.419 1.291
C6 -0.826 0.580 1.489
C7 0.086 0.468 0.451
C8 1.278 1.224 0.160
C9 1.884 2.287 0.755
C10 3.052 2.568 -0.022
C11 3.067 1.661 -1.027
O12 1.884 0.746 -0.925
N13 -0.319 -0.556 -0.347
H14 -3.678 -3.565 -0.485
H15 -2.015 -3.495 -2.143
H16 -2.656 -0.619 1.911
H17 -0.779 1.298 2.289
H18 1.540 2.803 1.634
H19 3.778 3.343 0.146
H20 3.733 1.477 -1.848
H21 0.161 -0.861 -1.174

Relaxed:
atom x y z
O1 -3.292 -2.830 -0.009
B2 -2.159 -2.305 -0.562
O3 -1.573 -2.762 -1.717
C4 -1.475 -1.124 0.141
C5 -1.800 -0.419 1.291
C6 -0.826 0.580 1.489
C7 0.086 0.468 0.451
C8 1.278 1.224 0.160
C9 1.884 2.287 0.755
C10 3.052 2.568 -0.022
C11 3.067 1.661 -1.027
O12 1.991 0.829 -0.935
N13 -0.319 -0.556 -0.347
H14 -3.678 -3.565 -0.485
H15 -2.015 -3.495 -2.143
H16 -2.656 -0.619 1.911
H17 -0.779 1.298 2.289
H18 1.540 2.803 1.634
H19 3.778 3.343 0.146
H20 3.733 1.477 -1.848
H21 0.161 -0.861 -1.174